Enthalpies of isomers (calculated, gas phase, 298.15 K)

C7H5BrO (±1.7 kJ/mol):

isomer	enthalpy above the lowest of these (kJ/mol)
Br[C@@H]1C=C1c1ccco1	258.3
C#CCc1ccc(Br)o1	239.1
O=Cc1ccccc1Br	7.4
O=Cc1cccc(Br)c1	1.5
O=Cc1ccc(Br)cc1	0.0

C16H25N3O2S (±4 kJ/mol):

isomer	enthalpy above the lowest of these (kJ/mol)
CC(C)(CC=O)N1NC[C@@H]2[C@@H](COc3cnsc3)CCC[C@@H]21	183.9
O=C(Nc1ncco1)[C@@H]1CCN[C@@H]2CCCCSC[C@H]2CC1	66.4
CC(C)c1nnc(C(=O)O[C@@]23CCCCC[C@@H]2CCCN3)s1	0.0

C7H3F4N3S (±1 kJ/mol):

isomer	enthalpy above the lowest of these (kJ/mol)
N#C/C=C\c1nc(F)c(S)n1C(F)(F)F	10.1
N#C/C=C/c1nc(F)c(S)n1C(F)(F)F	0.0